# Electron affinities of radicals (calculated, isolated molecules, 298.15 K, from a machine-learned potential, ±0.03 eV)

| radical | anion | electron affinity (eV) |
| --- | --- | --- |
| CCc1cccc(C(=O)OCC[O])c1 | CCc1cccc(C(=O)OCC[O-])c1 | 2.187 |